Calculated bond dissociation enthalpy by substituent (isolated molecules, 298.15 K, ±0.03 eV)

substituent: molecule; product; bond dissociation enthalpy (eV)
- dimethylphosphino: CSC1=CCCC1P(C)C; CSC1=C[CH]CC1P(C)C + [H]; 3.529
- cyano: CSC1=CCCC1C#N; CSC1=C[CH]CC1C#N + [H]; 3.588
- isopropenyl: C=C(C)C1CCC=C1SC; C=C(C)C1C[CH]C=C1SC + [H]; 3.606
- 4-(trifluoromethyl)phenyl: CSC1=CCCC1c1ccc(C(F)(F)F)cc1; CSC1=C[CH]CC1c1ccc(C(F)(F)F)cc1 + [H]; 3.609
- H: CSC1=CCCC1; CSC1=C[CH]CC1 + [H]; 3.614
- hydroxymethyl: CSC1=CCCC1CO; CSC1=C[CH]CC1CO + [H]; 3.620
- benzyl: CSC1=CCCC1Cc1ccccc1; CSC1=C[CH]CC1Cc1ccccc1 + [H]; 3.647

- H: CC(=O)NCN(C)C; C[C]=O + CN(C)C[NH]; 4.187
- cyclopropyl: CN(C)CNC(=O)CC1CC1; CN(C)C[NH] + O=[C]CC1CC1; 4.238
- diazomethyl: CN(C)CNC(=O)CC=[N+]=[N-]; CN(C)C[NH] + [N-]=[N+]=CC[C]=O; 4.252
- chloromethyl: CN(C)CNC(=O)CCCl; CN(C)C[NH] + O=[C]CCCl; 4.276
- mercapto: CN(C)CNC(=O)CS; CN(C)C[NH] + O=[C]CS; 4.281
- aminomethyl: CN(C)CNC(=O)CCN; CN(C)C[NH] + NCC[C]=O; 4.281
- trifluoromethyl: CN(C)CNC(=O)CC(F)(F)F; CN(C)C[NH] + O=[C]CC(F)(F)F; 4.299
- chloro: CN(C)CNC(=O)CCl; CN(C)C[NH] + O=[C]CCl; 4.313
- hydroxy: CN(C)CNC(=O)CO; CN(C)C[NH] + O=[C]CO; 4.320
- acetyl: CC(=O)CC(=O)NCN(C)C; CC(=O)C[C]=O + CN(C)C[NH]; 4.323
- methoxy: COCC(=O)NCN(C)C; COC[C]=O + CN(C)C[NH]; 4.324
- formyl: CN(C)CNC(=O)CC=O; CN(C)C[NH] + O=[C]CC=O; 4.329
- peroxycarboxy: CN(C)CNC(=O)CC(=O)OO; CN(C)C[NH] + O=[C]CC(=O)OO; 4.340
- ethynyl: C#CCC(=O)NCN(C)C; C#CC[C]=O + CN(C)C[NH]; 4.353
- carboxy: CN(C)CNC(=O)CC(=O)O; CN(C)C[NH] + O=[C]CC(=O)O; 4.364
- fluoro: CN(C)CNC(=O)CF; CN(C)C[NH] + O=[C]CF; 4.373
- acetamido: CC(=O)NCC(=O)NCN(C)C; CC(=O)NC[C]=O + CN(C)C[NH]; 4.380
- nitro: CN(C)CNC(=O)C[N+](=O)[O-]; CN(C)C[NH] + O=[C]C[N+](=O)[O-]; 4.380
- dimethylphosphoryl: CN(C)CNC(=O)CP(C)(C)=O; CN(C)C[NH] + CP(C)(=O)C[C]=O; 4.439
- phosphono: CN(C)CNC(=O)CP(=O)(O)O; CN(C)C[NH] + O=[C]CP(=O)(O)O; 4.471

- nitro: CS(=O)(=O)C(O)(C#N)C[N+](=O)[O-]; CS(=O)(=O)[C](O)C[N+](=O)[O-] + [C]#N; 4.380
- methylsulfonyl: CS(=O)(=O)CC(O)(C#N)S(C)(=O)=O; CS(=O)(=O)C[C](O)S(C)(=O)=O + [C]#N; 4.457
- 4-chlorophenyl: CS(=O)(=O)C(O)(C#N)Cc1ccc(Cl)cc1; CS(=O)(=O)[C](O)Cc1ccc(Cl)cc1 + [C]#N; 4.586
- H: CC(O)(C#N)S(C)(=O)=O; C[C](O)S(C)(=O)=O + [C]#N; 4.590
- isopropenyl: C=C(C)CC(O)(C#N)S(C)(=O)=O; C=C(C)C[C](O)S(C)(=O)=O + [C]#N; 4.590
- methoxy: COCC(O)(C#N)S(C)(=O)=O; COC[C](O)S(C)(=O)=O + [C]#N; 4.591
- ethyl: CCCC(O)(C#N)S(C)(=O)=O; CCC[C](O)S(C)(=O)=O + [C]#N; 4.610
- 2-oxopropyl: CC(=O)CCC(O)(C#N)S(C)(=O)=O; CC(=O)CC[C](O)S(C)(=O)=O + [C]#N; 4.648
- amino: CS(=O)(=O)C(O)(C#N)CN; CS(=O)(=O)[C](O)CN + [C]#N; 4.764